Conformers (computed, isolated molecules, atoms numbered as in the SMILES, hydrogens last, from a machine-learned potential, ±0.004 eV)

C#C/C=C/N(C)CN

conformer: shape | relative energy (eV)
1: C3-C4-N5-C6 7°; C4-N5-C7-N8 -77°; N5-C7-N8-H17 57° | 0.000
2: C3-C4-N5-C6 -8°; C4-N5-C7-N8 86°; N5-C7-N8-H17 -73° | 0.046
3: C3-C4-N5-C6 -156°; C4-N5-C7-N8 -72°; N5-C7-N8-H17 -64° | 0.050
4: C3-C4-N5-C6 156°; C4-N5-C7-N8 76°; N5-C7-N8-H17 -72° | 0.092

18
C#C/C=C/N(C)CN conformer 1, 0.000 eV
C -0.089 3.699 1.805
C -0.213 2.529 1.523
C -0.389 1.156 1.203
C 0.460 0.514 0.371
N 0.439 -0.820 0.052
C -0.675 -1.604 0.533
C 0.962 -1.184 -1.257
N 0.111 -0.941 -2.404
H 0.025 4.726 2.045
H -1.218 0.639 1.664
H 1.271 1.069 -0.087
H -1.637 -1.252 0.141
H -0.715 -1.559 1.620
H -0.531 -2.641 0.236
H 1.890 -0.631 -1.397
H 1.201 -2.245 -1.234
H -0.152 0.034 -2.460
H -0.739 -1.485 -2.353

18
C#C/C=C/N(C)CN conformer 2, 0.046 eV
C 2.015 3.564 0.681
C 1.671 2.405 0.652
C 1.296 1.035 0.617
C 0.016 0.665 0.399
N -0.476 -0.614 0.417
C 0.469 -1.704 0.526
C -1.670 -0.871 -0.349
N -1.359 -1.180 -1.739
H 2.313 4.582 0.708
H 2.071 0.301 0.779
H -0.732 1.428 0.220
H 1.035 -1.602 1.451
H 1.165 -1.731 -0.316
H -0.079 -2.642 0.549
H -2.175 -1.739 0.075
H -2.321 -0.002 -0.220
H -1.069 -0.347 -2.234
H -2.171 -1.550 -2.214

18
C#C/C=C/N(C)CN conformer 3, 0.050 eV
C -3.995 0.810 -0.069
C -2.823 0.634 0.171
C -1.446 0.450 0.472
C -0.694 -0.435 -0.219
N 0.610 -0.783 0.021
C 1.370 -1.309 -1.094
C 1.364 -0.010 0.994
N 1.755 1.333 0.615
H -5.023 0.959 -0.284
H -1.039 1.027 1.291
H -1.152 -0.970 -1.042
H 0.741 -1.979 -1.676
H 2.219 -1.876 -0.718
H 1.741 -0.525 -1.763
H 0.768 0.045 1.902
H 2.267 -0.574 1.224
H 2.389 1.321 -0.172
H 0.948 1.880 0.347

18
C#C/C=C/N(C)CN conformer 4, 0.092 eV
C 0.803 3.840 1.125
C 0.607 2.654 0.990
C 0.361 1.261 0.864
C 0.544 0.620 -0.312
N 0.434 -0.726 -0.553
C 0.137 -1.137 -1.914
C -0.121 -1.562 0.479
N -1.572 -1.423 0.560
H 0.980 4.880 1.236
H 0.042 0.734 1.753
H 0.846 1.199 -1.176
H -0.930 -1.078 -2.136
H 0.467 -2.165 -2.056
H 0.684 -0.502 -2.606
H 0.405 -1.327 1.409
H 0.099 -2.598 0.224
H -1.821 -0.528 0.961
H -1.965 -2.141 1.152

C#C/C=C\N(C)CN

1: C3-C4-N5-C6 158°; C4-N5-C7-N8 74°; N5-C7-N8-H17 -66° | 0.000
2: C3-C4-N5-C6 154°; C4-N5-C7-N8 80°; N5-C7-N8-H17 -89° | 0.026
3: C3-C4-N5-C6 -8°; C4-N5-C7-N8 81°; N5-C7-N8-H17 63° | 0.038
4: C3-C4-N5-C6 -9°; C4-N5-C7-N8 89°; N5-C7-N8-H17 168° | 0.096

18
C#C/C=C\N(C)CN conformer 1, 0.000 eV
C 1.868 2.153 -1.351
C 1.803 1.372 -0.429
C 1.799 0.442 0.643
C 0.764 -0.298 1.111
N -0.560 -0.313 0.768
C -1.304 -1.518 1.079
C -1.063 0.464 -0.358
N -0.767 -0.018 -1.688
H 1.904 2.853 -2.148
H 2.742 0.299 1.149
H 0.996 -0.984 1.917
H -1.195 -2.291 0.311
H -2.361 -1.276 1.177
H -0.957 -1.929 2.024
H -2.145 0.507 -0.239
H -0.670 1.472 -0.269
H 0.225 0.035 -1.875
H -1.078 -0.969 -1.824

18
C#C/C=C\N(C)CN conformer 2, 0.026 eV
C 2.374 -1.828 0.843
C 1.294 -1.851 0.296
C 0.061 -1.938 -0.401
C -0.891 -0.985 -0.554
N -1.014 0.262 -0.010
C -1.786 1.237 -0.759
C 0.031 0.816 0.821
N 1.131 1.358 0.036
H 3.310 -1.810 1.343
H -0.134 -2.879 -0.895
H -1.728 -1.246 -1.190
H -2.194 1.977 -0.071
H -2.613 0.737 -1.258
H -1.175 1.751 -1.503
H -0.416 1.632 1.389
H 0.338 0.039 1.519
H 1.813 0.633 -0.148
H 1.599 2.095 0.543

18
C#C/C=C\N(C)CN conformer 3, 0.038 eV
C -2.543 0.921 2.182
C -2.238 0.398 1.134
C -1.995 -0.215 -0.125
C -0.823 -0.637 -0.657
N 0.447 -0.653 -0.147
C 0.741 0.006 1.109
C 1.533 -0.672 -1.116
N 1.913 0.593 -1.711
H -2.790 1.381 3.106
H -2.870 -0.386 -0.735
H -0.879 -1.072 -1.648
H 0.057 -0.335 1.878
H 0.660 1.094 1.041
H 1.757 -0.256 1.401
H 2.410 -1.085 -0.620
H 1.244 -1.352 -1.915
H 2.257 1.238 -1.013
H 1.121 1.030 -2.164

18
C#C/C=C\N(C)CN conformer 4, 0.096 eV
C -2.560 -0.681 -2.368
C -2.238 -0.589 -1.205
C -1.965 -0.532 0.188
C -0.877 -0.040 0.827
N 0.241 0.585 0.347
C 0.507 0.643 -1.078
C 1.398 0.605 1.206
N 2.236 -0.571 1.008
H -2.821 -0.757 -3.394
H -2.741 -0.924 0.831
H -0.887 -0.107 1.908
H 0.718 -0.341 -1.498
H 1.374 1.280 -1.235
H -0.348 1.069 -1.593
H 2.000 1.479 0.957
H 1.035 0.726 2.231
H 3.131 -0.453 1.463
H 1.797 -1.392 1.404

O=C(O)CCC(=O)/N=C/Oc1ccccc1

1: O1-C2-O3-H17 -1°; O1-C2-C4-C5 2°; C2-C4-C5-C6 64°; C4-C5-C6-O7 25°; C5-C6-N8-C9 134° | 0.000
2: O1-C2-O3-H17 -7°; O1-C2-C4-C5 43°; C2-C4-C5-C6 73°; C4-C5-C6-O7 134°; C5-C6-N8-C9 -147° | 0.001
3: O1-C2-O3-H17 1°; O1-C2-C4-C5 -7°; C2-C4-C5-C6 -64°; C4-C5-C6-O7 -21°; C5-C6-N8-C9 -132° | 0.002
4: O1-C2-O3-H17 -1°; O1-C2-C4-C5 -1°; C2-C4-C5-C6 -59°; C4-C5-C6-O7 157°; C5-C6-N8-C9 138° | 0.035
5: O1-C2-O3-H17 0°; O1-C2-C4-C5 0°; C2-C4-C5-C6 -180°; C4-C5-C6-O7 0°; C5-C6-N8-C9 179° | 0.090

O=C(O)CCC(=O)/N=C\Oc1ccccc1

1: O1-C2-O3-H17 0°; O1-C2-C4-C5 20°; C2-C4-C5-C6 73°; C4-C5-C6-O7 17°; C5-C6-N8-C9 95° | 0.000
2: O1-C2-O3-H17 -1°; O1-C2-C4-C5 24°; C2-C4-C5-C6 80°; C4-C5-C6-O7 82°; C5-C6-N8-C9 97° | 0.010
3: O1-C2-O3-H17 -1°; O1-C2-C4-C5 20°; C2-C4-C5-C6 70°; C4-C5-C6-O7 2°; C5-C6-N8-C9 -90° | 0.028
4: O1-C2-O3-H17 -1°; O1-C2-C4-C5 18°; C2-C4-C5-C6 69°; C4-C5-C6-O7 5°; C5-C6-N8-C9 -92° | 0.029
5: O1-C2-O3-H17 1°; O1-C2-C4-C5 22°; C2-C4-C5-C6 80°; C4-C5-C6-O7 145°; C5-C6-N8-C9 -91° | 0.052

CC(=S)OC[N+](=O)[O-]

1: C1-C2-O4-C5 -176°; C2-O4-C5-N6 80°; O4-C5-N6-O7 -180° | 0.000
2: C1-C2-O4-C5 -180°; C2-O4-C5-N6 171°; O4-C5-N6-O7 165° | 0.120
3: C1-C2-O4-C5 8°; C2-O4-C5-N6 80°; O4-C5-N6-O7 169° | 0.345

13
CC(=S)OC[N+](=O)[O-] conformer 1, 0.000 eV
C -1.983 -0.392 0.948
C -0.988 -0.011 -0.095
S -1.220 1.041 -1.304
O 0.166 -0.693 0.134
C 1.258 -0.421 -0.672
N 1.962 0.843 -0.229
O 2.931 1.136 -0.907
O 1.539 1.443 0.736
H -2.934 0.091 0.759
H -2.104 -1.474 0.961
H -1.599 -0.089 1.922
H 1.978 -1.220 -0.543
H 0.995 -0.255 -1.712

13
CC(=S)OC[N+](=O)[O-] conformer 2, 0.120 eV
C -1.978 0.812 0.838
C -0.655 0.131 0.965
S -0.034 -0.515 2.321
O -0.035 0.139 -0.229
C 1.224 -0.462 -0.295
N 1.610 -0.531 -1.742
O 2.795 -0.762 -1.923
O 0.759 -0.402 -2.595
H -2.555 0.339 0.044
H -2.517 0.765 1.776
H -1.818 1.851 0.553
H 1.990 0.119 0.209
H 1.214 -1.484 0.078

13
CC(=S)OC[N+](=O)[O-] conformer 3, 0.345 eV
C -0.455 -0.101 -1.520
C -0.488 -1.233 -0.538
S -1.334 -2.592 -0.732
O 0.286 -1.116 0.584
C 0.932 0.067 0.878
N -0.003 1.079 1.515
O 0.557 2.058 1.978
O -1.196 0.862 1.495
H -1.110 -0.343 -2.347
H -0.793 0.829 -1.061
H 0.555 0.048 -1.905
H 1.686 -0.138 1.629
H 1.363 0.580 0.024

C#CCC[C@@H](Br)N(C)C

1: C2-C3-C4-C5 60°; C3-C4-C5-Br6 69°; C4-C5-N7-C8 173° | 0.000
2: C2-C3-C4-C5 -60°; C3-C4-C5-Br6 176°; C4-C5-N7-C8 -56° | 0.005
3: C2-C3-C4-C5 -176°; C3-C4-C5-Br6 178°; C4-C5-N7-C8 172° | 0.026
4: C2-C3-C4-C5 176°; C3-C4-C5-Br6 69°; C4-C5-N7-C8 173° | 0.033
5: C2-C3-C4-C5 80°; C3-C4-C5-Br6 172°; C4-C5-N7-C8 169° | 0.068